## Bond lengths and angles of C=C[C@@H](N/C=C/CC(=O)O)B(O)O, computed (isolated molecules, atoms numbered as in the SMILES, hydrogens last)

| bond | length (Å) |
| --- | --- |
| C1=C2 | 1.334 |
| C2-C3 | 1.504 |
| C3-N4 | 1.447 |
| N4-C5 | 1.383 |
| C5=C6 | 1.340 |
| C6-C7 | 1.502 |
| C7-C8 | 1.505 |
| C8=O9 | 1.203 |
| C8-O10 | 1.352 |
| C3-B11 | 1.591 |
| B11-O12 | 1.360 |
| B11-O13 | 1.357 |

| angle | value (degrees) |
| --- | --- |
| C1-C2-C3 | 124.3 |
| C2-C3-N4 | 112.4 |
| C2-C3-B11 | 110.2 |
| N4-C3-B11 | 110.6 |
| C3-N4-C5 | 119.7 |
| N4-C5-C6 | 126.6 |
| C5-C6-C7 | 121.4 |
| C6-C7-C8 | 111.3 |
| C7-C8-O9 | 126.1 |
| C7-C8-O10 | 111.7 |
| O9-C8-O10 | 122.2 |
| C3-B11-O12 | 118.0 |
| C3-B11-O13 | 122.3 |
| O12-B11-O13 | 119.8 |